Calculated conformers (isolated molecules, atoms numbered as in the SMILES, hydrogens last, ±0.1 kcal/mol)

CC(=O)c1cc2ncncc2c(CC(O)O)c1C=O:

conformer	shape	relative energy (kcal/mol)
1	C1-C2-C4-C5 -15°; C11-C12-C13-C14 -82°; C12-C13-C14-O15 -54°; C13-C14-O15-H29 -36°; C13-C14-O16-H30 169°; hydrogen bond O15-H···O19 1.89 Å	0.00
2	C1-C2-C4-C5 -14°; C11-C12-C13-C14 -87°; C12-C13-C14-O15 -53°; C13-C14-O15-H29 -32°; C13-C14-O16-H30 -161°; hydrogen bond O15-H···O19 1.82 Å	0.94
3	C1-C2-C4-C5 -101°; C11-C12-C13-C14 86°; C12-C13-C14-O15 68°; C13-C14-O15-H29 -177°; C13-C14-O16-H30 -61°	5.34

CC(=O)c1cc2ncnnc2cn1:

conformer	shape	relative energy (kcal/mol)
1	C1-C2-C4-C5 180°	0.00
2	C1-C2-C4-C5 -1°	4.73

CC(=O)c1cc2nn[nH]c2cc1S(C)(=O)=O:

conformer	shape	relative energy (kcal/mol)
1	C1-C2-C4-C5 -66°; C11-C12-S13-C14 -104°	0.00
2	C1-C2-C4-C5 -117°; C11-C12-S13-C14 85°	5.53

CC(=O)c1cc[nH]c1C(C)(C)CC(=O)c1nccc2nnoc12:

conformer	shape	relative energy (kcal/mol)
1	C1-C2-C4-C5 2°; N7-C8-C9-C10 -1°; C8-C9-C12-C13 -57°; C9-C12-C13-O14 -4°; C12-C13-C15-N16 2°	0.00
2	C1-C2-C4-C5 -6°; N7-C8-C9-C10 -115°; C8-C9-C12-C13 -73°; C9-C12-C13-O14 87°; C12-C13-C15-N16 -9°; hydrogen bond N7-H···O14 1.92 Å	0.24
3	C1-C2-C4-C5 5°; N7-C8-C9-C10 -123°; C8-C9-C12-C13 72°; C9-C12-C13-O14 -88°; C12-C13-C15-N16 14°; hydrogen bond N7-H···O14 1.93 Å	0.25
4	C1-C2-C4-C5 -1°; N7-C8-C9-C10 1°; C8-C9-C12-C13 65°; C9-C12-C13-O14 -68°; C12-C13-C15-N16 -6°	2.02
5	C1-C2-C4-C5 2°; N7-C8-C9-C10 -118°; C8-C9-C12-C13 178°; C9-C12-C13-O14 1°; C12-C13-C15-N16 -10°	2.15

CC(=O)c1cc[nH]c1CNC(=O)O:

conformer	shape	relative energy (kcal/mol)
1	C1-C2-C4-C5 8°; N7-C8-C9-N10 76°; C8-C9-N10-C11 -72°; C9-N10-C11-O12 -4°; N10-C11-O13-H23 180°; hydrogen bond N7-H···O12 2.15 Å	0.00
2	C1-C2-C4-C5 -10°; N7-C8-C9-N10 -84°; C8-C9-N10-C11 71°; C9-N10-C11-O12 7°; N10-C11-O13-H23 -179°; hydrogen bond N7-H···O12 2.28 Å	0.05
3	C1-C2-C4-C5 11°; N7-C8-C9-N10 96°; C8-C9-N10-C11 -72°; C9-N10-C11-O12 -11°; N10-C11-O13-H23 179°	0.12
4	C1-C2-C4-C5 -8°; N7-C8-C9-N10 -108°; C8-C9-N10-C11 74°; C9-N10-C11-O12 -167°; N10-C11-O13-H23 177°	3.16

CC(=O)c1ccc(B(O)O)c(C(=O)O)c1:

conformer	shape	relative energy (kcal/mol)
1	C1-C2-C4-C5 1°; C6-C7-B8-O9 -84°; C7-B8-O9-H21 -12°; C7-B8-O10-H22 -178°; C7-C11-C12-O13 -3°	0.00
2	C1-C2-C4-C5 0°; C6-C7-B8-O9 -84°; C7-B8-O9-H21 -9°; C7-B8-O10-H22 -176°; C7-C11-C12-O13 175°	1.90
3	C1-C2-C4-C5 178°; C6-C7-B8-O9 -87°; C7-B8-O9-H21 180°; C7-B8-O10-H22 -179°; C7-C11-C12-O13 1°	2.22